Conformers (computed, gas phase, atoms numbered as in the SMILES, hydrogens last, from a machine-learned potential, ±0.4 kJ/mol)

**C=CC/C(=N/O)c1ccc(Cl)cc1**

| conformer | shape | energy above the lowest (kJ/mol) |
| --- | --- | --- |
| 1 | C1-C2-C3-C4 117°; C2-C3-C4-N5 114°; C4-N5-O6-H19 -177°; C3-C4-C7-C8 -48° | 0.0 |
| 2 | C1-C2-C3-C4 115°; C2-C3-C4-N5 112°; C4-N5-O6-H19 -177°; C3-C4-C7-C8 128° | 0.0 |
| 3 | C1-C2-C3-C4 -120°; C2-C3-C4-N5 118°; C4-N5-O6-H19 -177°; C3-C4-C7-C8 127° | 1.3 |
| 4 | C1-C2-C3-C4 129°; C2-C3-C4-N5 90°; C4-N5-O6-H19 177°; C3-C4-C7-C8 -139° | 1.9 |

**CS(=O)(=O)c1cncc(S(C)(=O)=O)c1**

| conformer | shape | energy above the lowest (kJ/mol) |
| --- | --- | --- |
| 1 | C1-S2-C5-C6 -95°; C8-C9-S10-C11 -95° | 0.0 |
| 2 | C1-S2-C5-C6 -87°; C8-C9-S10-C11 87° | 4.7 |
| 3 | C1-S2-C5-C6 -85°; C8-C9-S10-C11 93° | 4.7 |

**CC(C)COc1cccc(O)c1**

| conformer | shape | energy above the lowest (kJ/mol) |
| --- | --- | --- |
| 1 | C1-C2-C4-O5 61°; C2-C4-O5-C6 -179°; C4-O5-C6-C7 180°; C9-C10-O11-H25 0° | 0.0 |
| 2 | C1-C2-C4-O5 62°; C2-C4-O5-C6 -179°; C4-O5-C6-C7 -1°; C9-C10-O11-H25 0° | 1.0 |
| 3 | C1-C2-C4-O5 -62°; C2-C4-O5-C6 180°; C4-O5-C6-C7 180°; C9-C10-O11-H25 -1° | 1.3 |
| 4 | C1-C2-C4-O5 -62°; C2-C4-O5-C6 -179°; C4-O5-C6-C7 -1°; C9-C10-O11-H25 179° | 1.9 |
| 5 | C1-C2-C4-O5 -62°; C2-C4-O5-C6 -180°; C4-O5-C6-C7 0°; C9-C10-O11-H25 0° | 2.3 |

**C#CCC[C@@H](O)[C@H](O)N(C)C**

| conformer | shape | energy above the lowest (kJ/mol) |
| --- | --- | --- |
| 1 | C2-C3-C4-C5 66°; C3-C4-C5-O6 65°; C4-C5-O6-H18 175°; C4-C5-C7-O8 -178°; C5-C7-O8-H20 157° | 0.0 |
| 2 | C2-C3-C4-C5 58°; C3-C4-C5-O6 -77°; C4-C5-O6-H18 49°; C4-C5-C7-O8 177°; C5-C7-O8-H20 41°; hydrogen bond O8-H···O6 2.20 Å | 0.4 |
| 3 | C2-C3-C4-C5 -59°; C3-C4-C5-O6 79°; C4-C5-O6-H18 -56°; C4-C5-C7-O8 -174°; C5-C7-O8-H20 41°; hydrogen bond O8-H···O6 2.09 Å | 1.0 |
| 4 | C2-C3-C4-C5 -180°; C3-C4-C5-O6 59°; C4-C5-O6-H18 171°; C4-C5-C7-O8 -178°; C5-C7-O8-H20 158°; hydrogen bond O6-H···O8 2.18 Å | 3.2 |
| 5 | C2-C3-C4-C5 -61°; C3-C4-C5-O6 161°; C4-C5-O6-H18 -69°; C4-C5-C7-O8 -175°; C5-C7-O8-H20 44°; hydrogen bond O8-H···O6 2.13 Å | 5.5 |

**CO[C@@](O)(S)CC(C)C**

| conformer | shape | energy above the lowest (kJ/mol) |
| --- | --- | --- |
| 1 | C1-O2-C3-O4 59°; O2-C3-O4-H13 63°; O2-C3-S5-H14 -178°; O2-C3-C6-C7 -64°; C3-C6-C7-C8 -170° | 0.0 |
| 2 | C1-O2-C3-O4 66°; O2-C3-O4-H13 61°; O2-C3-S5-H14 -172°; O2-C3-C6-C7 -163°; C3-C6-C7-C8 -62° | 0.7 |
| 3 | C1-O2-C3-O4 -48°; O2-C3-O4-H13 83°; O2-C3-S5-H14 -176°; O2-C3-C6-C7 52°; C3-C6-C7-C8 -175° | 0.9 |
| 4 | C1-O2-C3-O4 -50°; O2-C3-O4-H13 74°; O2-C3-S5-H14 41°; O2-C3-C6-C7 -69°; C3-C6-C7-C8 -175° | 1.0 |
| 5 | C1-O2-C3-O4 65°; O2-C3-O4-H13 64°; O2-C3-S5-H14 -177°; O2-C3-C6-C7 -51°; C3-C6-C7-C8 -96° | 1.8 |

**C=CC/N=C\OC(F)(F)F**

| conformer | shape | energy above the lowest (kJ/mol) |
| --- | --- | --- |
| 1 | C1-C2-C3-N4 0°; C2-C3-N4-C5 -179°; N4-C5-O6-C7 180°; C5-O6-C7-F8 -60° | 0.0 |
| 2 | C1-C2-C3-N4 -5°; C2-C3-N4-C5 106°; N4-C5-O6-C7 180°; C5-O6-C7-F8 61° | 0.9 |
| 3 | C1-C2-C3-N4 -122°; C2-C3-N4-C5 93°; N4-C5-O6-C7 -179°; C5-O6-C7-F8 60° | 0.9 |
| 4 | C1-C2-C3-N4 -129°; C2-C3-N4-C5 157°; N4-C5-O6-C7 179°; C5-O6-C7-F8 -60° | 1.1 |